Bonds broken and formed (calculated, gas phase, 298.15 K, bond dissociation enthalpies in kJ/mol, ±3 kJ/mol)

CCC(NC(C)=O)NC(=O)c1ccccc1 + Br → CCBr + CC(=O)NCNC(=O)c1ccccc1
Broken: C-C in CCC(NC(C)=O)NC(=O)c1ccccc1 336, Br-H in Br 365
Formed: C-Br in CCBr 296, C-H in CC(=O)NCNC(=O)c1ccccc1 382
ΔH = 701 - 678 = 23 kJ/mol

CCN + Br → CCBr + N
Broken: C-N in CCN 356, Br-H in Br 365
Formed: C-Br in CCBr 296, N-H in N 449
ΔH = 721 - 745 = -24 kJ/mol

COC(=O)c1ccc2cc(C3CC3)oc2c1 + Cl → COC(=O)Cl + c1ccc2oc(C3CC3)cc2c1
Broken: C-C in COC(=O)c1ccc2cc(C3CC3)oc2c1 459, Cl-H in Cl 431
Formed: C-Cl in COC(=O)Cl 360, C-H in c1ccc2oc(C3CC3)cc2c1 473
ΔH = 890 - 833 = 57 kJ/mol